## Bond dissociation enthalpy by substituent, computed (gas phase, 298.15 K, from a machine-learned potential, ±0.02 eV)

substituent     molecule                   product                           bond dissociation enthalpy (eV)
vinyl           C=CCC(O)(C#N)CC            [CH2]C=C + CC[C](O)C#N            2.818
4-cyanophenyl   CCC(O)(C#N)Cc1ccc(C#N)cc1  CC[C](O)C#N + [CH2]c1ccc(C#N)cc1  2.861
trimethylsilyl  CCC(O)(C#N)C[Si](C)(C)C    CC[C](O)C#N + [CH2][Si](C)(C)C    3.282
dihydroxyboryl  CCC(O)(C#N)CB(O)O          CC[C](O)C#N + [CH2]B(O)O          3.285
ethyl           CCCC(O)(C#N)CC             [CH2]CC + CC[C](O)C#N             3.367